Enthalpies of isomers of C11H16FNO2Si, computed (isolated molecules, 298.15 K, ±0.7 kcal/mol)

isomer,relative enthalpy (kcal/mol)
C[Si](C)(C)[C@H](Nc1ccc(F)cc1)C(=O)O,0.0
C[Si](C)(C)C[C@H](F)c1ccc([N+](=O)[O-])cc1,67.1